## Computed geometry (isolated molecules, Å, at the energy minimum)

23
C8H12N2O
C 0.129 -2.619 -1.380
N -0.540 0.796 1.098
H 1.394 1.726 -1.012
C -1.596 1.169 2.012
C 1.519 -2.257 -1.829
C -1.514 2.580 2.393
H 0.095 -0.000 -1.976
H -2.536 0.966 1.500
C 0.430 -0.086 -0.938
H -0.700 -2.341 -2.011
C 0.864 -1.508 -0.699
C -1.423 3.737 2.714
C -0.805 0.212 -0.092
H 1.239 -1.698 0.299
H -1.355 4.759 2.993
N 1.533 0.813 -0.599
H -0.000 -3.541 -0.835
O -1.921 -0.104 -0.468
H -1.567 0.550 2.910
H 1.619 -1.740 -2.773
H 0.414 1.080 1.259
H 2.324 -2.935 -1.593
H 2.396 0.442 -0.973
SMILES: C#CCNC(=O)[C@@H](N)C1CC1

28
C8H10ClF6NOS
O -2.204 0.423 -1.098
H -0.304 0.676 -1.837
C -1.037 -2.236 -0.063
C -0.300 0.761 0.301
S -1.733 -1.646 -2.646
Cl -0.672 2.518 0.298
F -0.991 -3.518 -0.431
H -0.855 0.351 1.140
F -2.252 -1.986 0.409
C 2.065 1.100 -0.629
H 1.351 2.130 1.870
F 1.957 1.168 3.965
C -0.650 -1.336 -1.229
C -2.649 -0.075 -2.326
H 1.844 0.592 -1.568
F 0.224 0.127 3.234
H -3.715 -0.266 -2.254
H 1.388 -0.501 0.613
F -0.176 -2.098 0.961
F 2.169 -0.700 2.885
N 1.674 1.179 1.756
C -0.818 0.181 -1.005
C 1.505 0.456 2.936
H 0.376 -1.585 -1.499
H 1.906 2.167 -0.770
H 3.112 0.934 -0.389
H -2.429 0.619 -3.139
C 1.213 0.568 0.513
SMILES: C[C@@H](NC(F)(F)F)[C@@H](Cl)[C@@H]1OCS[C@@H]1C(F)(F)F

43
C15H22BN3O2
C 0.042 1.222 -1.418
H -2.176 -6.203 1.364
H 0.286 2.722 0.068
H 1.316 5.064 -0.180
C -0.989 2.030 -2.184
H 1.191 4.437 -3.021
N 1.617 3.162 -1.441
H 2.425 -1.279 1.027
H -1.647 4.896 -2.528
N -0.342 3.054 -3.015
C 0.334 -2.542 2.349
H 2.586 0.816 -0.474
C 0.626 3.873 -2.273
H -1.248 0.682 0.216
C 0.936 2.171 -0.625
H 0.523 0.232 1.624
H 2.291 1.688 1.029
H -1.615 1.410 -2.825
H 0.222 -3.273 -0.932
H 0.115 2.600 -3.796
H 1.732 -1.481 -0.574
C 1.803 1.218 0.177
H 2.297 2.693 -2.031
C 0.827 0.088 0.586
C 0.612 -2.400 0.988
C -2.479 -5.760 3.394
O 0.465 5.501 -0.299
H -0.704 -3.692 3.827
C -0.414 0.247 -0.340
C 0.028 -3.329 0.134
B -0.136 4.966 -1.389
H -0.757 -0.709 -0.736
H 0.772 -1.860 3.067
C -0.493 -3.563 2.776
N -0.774 -4.322 0.524
H -2.290 -5.112 4.238
C -1.044 -4.438 1.831
H -3.136 -6.600 3.559
O -1.369 5.394 -1.751
H 0.681 0.697 -2.141
H -1.649 2.534 -1.471
C -1.944 -5.542 2.190
C 1.482 -1.291 0.473
SMILES: C=Cc1ccc(C[C@@H]2C[C@H]3CN[C@@H](B(O)O)N[C@@H]3C2)cn1

20
C8H10FN
H 1.861 -1.115 -0.729
C -1.298 0.601 0.587
H 1.064 1.496 -1.644
H 2.548 -1.421 0.863
H 0.987 0.223 1.875
C 1.634 -1.136 0.340
H 2.022 0.952 0.655
H -0.337 -1.971 0.031
H 0.945 -3.179 0.265
H -3.392 0.926 0.234
H -1.448 0.147 1.557
C -1.056 1.744 -1.855
N -2.290 1.600 -1.363
F 0.271 -2.264 1.920
C -2.388 1.036 -0.158
H -0.985 2.208 -2.830
C 1.196 0.256 0.806
C 0.094 1.342 -1.188
C -0.015 0.751 0.069
C 0.586 -2.196 0.565
SMILES: FCCCc1ccncc1

50
C17H30NPS
H 2.443 0.714 3.400
H 0.430 0.157 1.657
H 3.989 0.914 2.550
C -0.760 2.400 -1.263
H -1.168 2.227 1.963
C 0.140 0.269 -0.816
C -0.788 -1.839 -1.847
H 2.201 -1.020 -1.749
C 1.357 -1.701 -1.670
H -2.753 1.490 0.353
S 0.167 3.124 0.126
H 1.038 0.762 -0.432
C 0.376 -1.800 -2.857
C 0.794 -0.874 1.688
N -0.840 0.946 -1.249
H 2.972 -3.010 2.391
H 2.515 1.610 1.868
H -1.636 -1.893 2.095
C -1.483 -1.601 1.055
H 1.725 -2.680 -1.372
C 0.412 -3.191 0.827
H -2.776 1.651 -2.712
C -2.591 2.565 0.313
C 3.199 -1.995 2.713
H -0.419 2.162 -3.479
H 1.474 -3.334 0.626
H 0.216 -3.528 1.847
C -2.150 2.992 -1.063
H -3.483 3.072 0.678
P 2.633 -0.778 1.454
H 4.281 -1.913 2.823
H -1.056 -2.865 -1.597
H 0.488 -2.650 -3.526
H -1.685 -1.268 -2.072
H -2.002 4.075 -1.035
H 0.589 -1.243 2.699
H -3.087 3.374 -3.077
C 2.919 0.760 2.418
H -0.619 3.851 -2.915
H 0.360 -0.883 -3.444
C 0.160 -1.233 -0.783
C -0.002 -1.728 0.684
H -1.513 3.932 1.655
C -1.362 2.963 1.186
C -0.905 2.813 -2.757
H 2.730 -1.816 3.682
H -0.148 -3.836 0.150
H -1.829 -0.574 0.933
C -2.449 2.672 -2.548
H -2.104 -2.242 0.429
SMILES: CP(C)CC(C)(C)C1(/C=N/[C@@]23CC[C@H]2CCS3)CCC1

50
C17H30NPS
H -0.877 0.383 2.203
H -0.667 -1.181 -0.816
H -3.920 -2.046 -0.184
C -0.113 -2.332 2.395
H -1.665 -1.053 0.611
C 1.309 -2.805 0.430
H 0.775 -0.226 3.961
H 1.480 5.038 -1.279
H -0.911 -2.857 -2.548
H -0.598 -3.300 2.269
H 1.931 2.923 0.755
H -0.969 4.527 -1.448
N 1.367 1.039 -0.972
C 0.313 -1.802 1.023
H -1.636 -4.469 -2.381
H 2.617 3.688 -1.490
C 0.964 -0.385 1.143
H -1.814 1.963 -2.875
C 0.470 2.154 -0.782
H 1.557 1.324 3.628
C -1.820 2.648 -2.027
H 0.407 3.839 0.633
H 2.256 -2.792 0.970
H 0.915 2.617 -2.904
P -1.815 -3.261 -0.294
C -0.924 -1.689 0.119
C 1.526 0.047 -0.189
H -3.935 -3.241 -1.482
H -0.879 4.231 -3.187
C 1.148 3.265 0.081
C 1.597 3.957 -1.226
C -1.017 -3.719 -1.887
C -3.329 -2.481 -0.989
H 0.899 -3.813 0.509
H 2.311 -0.634 -0.522
H 0.744 -2.472 3.055
H 2.514 -1.277 2.548
H -0.824 -1.669 2.886
C 0.166 0.626 2.015
H -3.082 -1.698 -1.708
H -2.832 3.017 -1.879
C 1.162 0.418 3.175
C 0.563 3.117 -2.003
C 2.112 -0.323 2.213
H 0.209 1.640 1.634
S -1.306 1.773 -0.520
H 1.513 -2.612 -0.623
C -0.796 3.761 -2.206
H -0.037 -4.158 -1.714
H 2.939 0.302 1.878
SMILES: CP(C)CC(C)(C)C1(/C=N\[C@@]23CC[C@@H]2CCS3)CCC1